Calculated positions (Å), displacements from the relaxed shape (Å), forces (eV/Å, ±0.009) and work on the way back, half of force times distance (eV), a distorted molecule. Atoms in the order of the SMILES, hydrogens last

CC(=O)OCCC(N)=O:

atom,x (Å),y (Å),z (Å),dx (Å),dy (Å),dz (Å),Fx (eV/Å),Fy (eV/Å),Fz (eV/Å),work (eV)
C1,-3.006,0.508,-0.136,-0.018,-0.117,-0.018,-1.712,3.462,2.280,0.208
C2,-1.572,0.144,-0.156,0.016,0.039,0.073,-0.588,-0.462,-3.995,0.160
O3,-1.299,-0.975,0.089,-0.078,0.010,-0.053,1.972,-2.327,1.580,0.130
O4,-0.677,0.950,-0.918,0.094,-0.059,-0.133,-8.385,2.202,2.049,0.595
C5,0.489,0.500,-1.073,-0.107,-0.081,-0.148,8.137,4.316,3.849,0.895
C6,1.436,0.600,0.405,0.094,-0.008,-0.005,-7.993,-7.021,-0.332,0.347
C7,2.195,-0.807,0.466,-0.107,-0.247,-0.069,2.883,11.248,-0.318,1.532
N8,1.668,-1.922,0.672,-0.019,-0.161,-0.014,-3.335,-0.170,0.048,-0.045
O9,3.374,-0.439,0.397,-0.137,-0.012,-0.102,1.483,-2.935,-0.121,0.078
H10,-3.394,0.974,-1.105,-0.070,-0.026,-0.024,0.657,-0.757,1.451,0.031
H11,-3.794,-0.207,0.403,-0.153,-0.042,0.170,2.378,1.096,-1.599,0.341
H12,-2.889,1.382,0.649,0.115,-0.075,0.065,-1.053,-0.923,-1.467,0.074
H13,1.107,1.169,-1.644,0.078,-0.109,-0.009,-0.262,0.158,-0.965,0.014
H14,0.618,-0.419,-1.322,0.020,-0.001,0.034,0.301,-5.881,-1.893,0.026
H15,1.892,1.474,0.650,-0.021,-0.050,0.126,1.834,1.927,0.326,0.047
H16,0.474,0.378,1.167,-0.142,-0.169,-0.053,2.336,1.187,-1.419,0.229
H17,0.688,-1.973,0.653,0.002,-0.140,0.045,-1.158,-0.774,0.092,-0.055
H18,2.326,-2.570,0.740,0.069,0.016,0.052,2.506,-4.348,0.432,-0.063

Sum of the work: 4.543 eV. Energy above the relaxed shape: 4.638 eV